Conformers, calculated (gas phase, atoms numbered as in the SMILES, hydrogens last, machine-learned potential, ±0.1 kcal/mol)

C#C[C@H]1CCCCC[C@@H](CC(=O)[C@@H]2CCOC2)C1

conformer: shape | energy above the lowest (kcal/mol)
1: C8-C9-C10-C11 -169°; C9-C10-C11-O12 15°; C10-C11-C13-C14 -168° | 0.00
2: C8-C9-C10-C11 -68°; C9-C10-C11-O12 -25°; C10-C11-C13-C14 -87° | 1.38
3: C8-C9-C10-C11 -55°; C9-C10-C11-O12 122°; C10-C11-C13-C14 -59° | 1.50
4: C8-C9-C10-C11 -166°; C9-C10-C11-O12 17°; C10-C11-C13-C14 -169° | 1.65
5: C8-C9-C10-C11 -176°; C9-C10-C11-O12 -103°; C10-C11-C13-C14 -174° | 2.45

CCOC(=O)[C@H](N)N(C)C

1: C1-C2-O3-C4 83°; C2-O3-C4-O5 1°; O3-C4-C6-N7 -149°; C4-C6-N7-H17 -161°; C4-C6-N8-C9 52° | 0.00
2: C1-C2-O3-C4 179°; C2-O3-C4-O5 0°; O3-C4-C6-N7 -150°; C4-C6-N7-H17 -40°; C4-C6-N8-C9 52° | 0.02
3: C1-C2-O3-C4 179°; C2-O3-C4-O5 2°; O3-C4-C6-N7 -141°; C4-C6-N7-H17 -50°; C4-C6-N8-C9 -163° | 1.10
4: C1-C2-O3-C4 -83°; C2-O3-C4-O5 1°; O3-C4-C6-N7 -141°; C4-C6-N7-H17 -172°; C4-C6-N8-C9 -164° | 1.26
5: C1-C2-O3-C4 -82°; C2-O3-C4-O5 -2°; O3-C4-C6-N7 -45°; C4-C6-N7-H17 172°; C4-C6-N8-C9 57° | 1.86

CC(=O)O[C@H]1C[C@H]1C(N)=O

1: C1-C2-O4-C5 176°; C2-O4-C5-C6 -139°; C6-C7-C8-N9 -167°; C7-C8-N9-H18 -168° | 0.00
2: C1-C2-O4-C5 -176°; C2-O4-C5-C6 84°; C6-C7-C8-N9 -173°; C7-C8-N9-H18 -15° | 2.26
3: C1-C2-O4-C5 178°; C2-O4-C5-C6 -170°; C6-C7-C8-N9 40°; C7-C8-N9-H18 20° | 2.78
4: C1-C2-O4-C5 -177°; C2-O4-C5-C6 95°; C6-C7-C8-N9 51°; C7-C8-N9-H18 25° | 2.80
5: C1-C2-O4-C5 167°; C2-O4-C5-C6 -164°; C6-C7-C8-N9 -56°; C7-C8-N9-H18 -176° | 4.06

F[C@H]1NC[C@H](Br)[C@H]2NCOC[C@@H]21

1: F1 on C2 equatorial; Br6 on C5 equatorial; N8 on C7 equatorial; C11 on C12 equatorial; C5 on C7 equatorial; C2 on C12 equatorial | 0.00
2: differs in other angles | 2.68
3: differs in other angles | 7.01

F[C@H]1NC[C@H](Br)[C@@H]2NCOC[C@H]21

conformer: shape; energy above the lowest (kcal/mol)
1: differs in other angles; 0.00
2: differs in other angles; 1.60
3: differs in other angles; 2.92

F[C@H]1NC[C@@H](Br)[C@H]2NCOC[C@@H]21

conformer: shape | energy above the lowest (kcal/mol)
1: differs in other angles | 0.00
2: F1 on C2 equatorial; Br6 on C5 axial; N8 on C7 equatorial; C11 on C12 equatorial; C5 on C7 equatorial; C2 on C12 equatorial | 3.10
3: differs in other angles | 4.12
4: differs in other angles | 4.55